**Computed bond lengths and angles (isolated molecules, atoms numbered as in the SMILES, hydrogens last)**

NC[C@H]1[C@@H](C/C=N/O)[C@@H]1CCO

bond: length (Å)
N1-C2: 1.471
C2-C3: 1.501
C3-C4: 1.506
C4-C5: 1.504
C5-C6: 1.496
C6=N7: 1.272
N7-O8: 1.406
C4-C9: 1.501
C9-C10: 1.503
C10-C11: 1.523
C11-O12: 1.414
C9-C3: 1.504

angle: value (degrees)
N1-C2-C3: 108.2
C2-C3-C4: 124.7
C2-C3-C9: 119.3
C4-C3-C9: 59.8
C3-C4-C5: 122.0
C3-C4-C9: 60.0
C5-C4-C9: 120.2
C4-C5-C6: 113.8
C5-C6-N7: 120.7
C6-N7-O8: 110.3
C4-C9-C10: 123.1
C4-C9-C3: 60.2
C10-C9-C3: 120.4
C9-C10-C11: 111.0

NC[C@H]1[C@H](CCO)CCC[C@@H]1NC(=O)[C@H]1CCSCSC1

bond: length (Å)
N1-C2: 1.465
C2-C3: 1.530
C3-C4: 1.537
C4-C5: 1.531
C5-C6: 1.519
C6-O7: 1.427
C4-C8: 1.528
C8-C9: 1.521
C9-C10: 1.521
C10-C11: 1.526
C11-N12: 1.461
N12-C13: 1.353
C13=O14: 1.223
C13-C15: 1.527
C15-C16: 1.531
C16-C17: 1.532
C17-S18: 1.809
S18-C19: 1.798
C19-S20: 1.808
S20-C21: 1.811
C11-C3: 1.539
C21-C15: 1.535

angle: value (degrees)
N1-C2-C3: 111.5
C2-C3-C4: 112.1
C2-C3-C11: 110.7
C4-C3-C11: 109.0
C3-C4-C5: 113.3
C3-C4-C8: 110.8
C5-C4-C8: 110.6
C4-C5-C6: 113.0
C5-C6-O7: 111.7
C4-C8-C9: 111.5
C8-C9-C10: 110.4
C9-C10-C11: 110.9
C10-C11-N12: 110.7
C10-C11-C3: 112.5